**Computed conformers (isolated molecules, atoms numbered as in the SMILES, hydrogens last, ±0.4 kJ/mol)**

**C#COCc1cn[nH]n1**

conformer,shape,energy above the lowest (kJ/mol)
1,C2-O3-C4-C5 65°; O3-C4-C5-C6 60°,0.00
2,C2-O3-C4-C5 62°; O3-C4-C5-C6 58°,0.04
3,C2-O3-C4-C5 -180°; O3-C4-C5-C6 1°,2.71

**C#COCc1cncc(S(=O)(=O)[C@@H]2CCCOCC2)c1**

conformer,shape,energy above the lowest (kJ/mol)
1,C2-O3-C4-C5 54°; O3-C4-C5-C6 75°; C8-C9-S10-O11 146°; C9-S10-C13-C14 54°,0.00
2,C2-O3-C4-C5 66°; O3-C4-C5-C6 88°; C8-C9-S10-O11 145°; C9-S10-C13-C14 -174°,8.18
3,C2-O3-C4-C5 -58°; O3-C4-C5-C6 125°; C8-C9-S10-O11 161°; C9-S10-C13-C14 -62°,8.89
4,C2-O3-C4-C5 -177°; O3-C4-C5-C6 -112°; C8-C9-S10-O11 -157°; C9-S10-C13-C14 60°,13.15
5,C2-O3-C4-C5 178°; O3-C4-C5-C6 108°; C8-C9-S10-O11 149°; C9-S10-C13-C14 -174°,13.15

**C#COCc1sncc1Oc1ccc(OC)cc1**

conformer,shape,energy above the lowest (kJ/mol)
1,C2-O3-C4-C5 67°; O3-C4-C5-S6 73°; C8-C9-O10-C11 -48°; C9-O10-C11-C12 -35°; C13-C14-O15-C16 -1°,0.00
2,C2-O3-C4-C5 167°; O3-C4-C5-S6 77°; C8-C9-O10-C11 -138°; C9-O10-C11-C12 -145°; C13-C14-O15-C16 177°,3.52
3,C2-O3-C4-C5 174°; O3-C4-C5-S6 108°; C8-C9-O10-C11 152°; C9-O10-C11-C12 114°; C13-C14-O15-C16 -2°,3.62
4,C2-O3-C4-C5 172°; O3-C4-C5-S6 111°; C8-C9-O10-C11 148°; C9-O10-C11-C12 120°; C13-C14-O15-C16 -179°,5.20
5,C2-O3-C4-C5 -178°; O3-C4-C5-S6 74°; C8-C9-O10-C11 -39°; C9-O10-C11-C12 132°; C13-C14-O15-C16 0°,6.53

**C#COCn1cc([C@@H](C)[C@@H]2[C@@H]3COC[C@@H]3CC[C@@H]2C#N)cn1**

conformer,shape,energy above the lowest (kJ/mol)
1,C2-O3-C4-N5 54°; O3-C4-N5-C6 62°; C6-C7-C8-C9 135°; C7-C8-C10-C11 -179°; C8 on C10 equatorial; C12 on C11 axial; C14 on C15 equatorial; C19 on C18 axial,0.00
2,C2-O3-C4-N5 -67°; O3-C4-N5-C6 -73°; C6-C7-C8-C9 126°; C7-C8-C10-C11 179°; C8 on C10 equatorial; C12 on C11 axial; C14 on C15 equatorial; C19 on C18 axial,1.99
3,C2-O3-C4-N5 -180°; O3-C4-N5-C6 82°; C6-C7-C8-C9 130°; C7-C8-C10-C11 179°; C8 on C10 equatorial; C12 on C11 axial; C14 on C15 equatorial; C19 on C18 axial,3.39
4,C2-O3-C4-N5 63°; O3-C4-N5-C6 66°; C6-C7-C8-C9 -47°; C7-C8-C10-C11 -179°; C8 on C10 equatorial; C12 on C11 axial; C14 on C15 equatorial; C19 on C18 axial,6.54